Calculated vibrations (gas phase, harmonic):

CC(=O)N(/C=N/c1ccccc1)c1cc(OCCCN)c[nH]1, C16H20N4O2

Harmonic vibrations (cm^-1): 14, 17, 28, 44, 51, 60, 68, 80, 97, 118, 131, 152, 162, 168, 214, 245, 252, 281, 290, 317, 328, 380, 381, 417, 434, 450, 477, 495, 518, 536, 554, 597, 625, 628, 636, 670, 703, 707, 717, 750, 780, 796, 802, 849, 849, 855, 921, 923, 958, 970, 984, 992, 1001, 1006, 1010, 1019, 1037, 1045, 1053, 1060, 1079, 1099, 1116, 1130, 1138, 1154, 1171, 1190, 1207, 1242, 1254, 1275, 1298, 1303, 1310, 1316, 1332, 1350, 1356, 1363, 1391, 1410, 1429, 1430, 1464, 1472, 1484, 1484, 1495, 1497, 1523, 1528, 1532, 1572, 1628, 1644, 1649, 1660, 1697, 1766, 2997, 3001, 3039, 3064, 3065, 3070, 3098, 3139, 3150, 3174, 3178, 3185, 3194, 3202, 3210, 3264, 3286, 3502, 3589, 3670
Zero-point energy: 910 kJ/mol
Entropy at 298.15 K (vibrations below 60 cm^-1 counted as 60): 652.8 J/(mol K)
Rotational constants (GHz): 0.428, 0.111, 0.092

CC(=O)N(/C=N\c1ccccc1)c1cc(OCCCN)c[nH]1, C16H20N4O2

Harmonic vibrations (cm^-1): 19, 23, 26, 45, 55, 67, 74, 93, 99, 102, 132, 150, 160, 202, 239, 245, 275, 289, 295, 336, 348, 384, 411, 416, 439, 446, 504, 510, 530, 536, 572, 606, 625, 630, 646, 672, 695, 703, 720, 745, 781, 795, 802, 813, 843, 870, 874, 911, 955, 963, 973, 977, 991, 995, 1005, 1014, 1016, 1045, 1052, 1060, 1082, 1096, 1113, 1126, 1130, 1150, 1169, 1186, 1193, 1216, 1238, 1253, 1284, 1299, 1303, 1310, 1350, 1356, 1358, 1391, 1407, 1412, 1427, 1435, 1462, 1472, 1476, 1481, 1483, 1491, 1514, 1523, 1530, 1567, 1626, 1643, 1646, 1666, 1718, 1771, 3008, 3021, 3042, 3054, 3060, 3086, 3099, 3134, 3175, 3176, 3181, 3192, 3196, 3196, 3207, 3268, 3286, 3504, 3587, 3682
Zero-point energy: 911 kJ/mol
Entropy at 298.15 K (vibrations below 60 cm^-1 counted as 60): 642.0 J/(mol K)
Rotational constants (GHz): 0.403, 0.199, 0.150

CC(=O)N(C=O)c1cccc(C(=O)Nc2cnns2)c1, C12H10N4O3S

Harmonic vibrations (cm^-1): 21, 34, 41, 53, 75, 89, 104, 112, 149, 159, 185, 218, 226, 285, 292, 323, 347, 369, 408, 420, 437, 484, 522, 540, 550, 584, 585, 627, 641, 648, 681, 706, 720, 742, 755, 814, 829, 831, 892, 911, 932, 950, 986, 1008, 1019, 1048, 1059, 1063, 1099, 1117, 1134, 1151, 1184, 1238, 1275, 1289, 1309, 1328, 1340, 1344, 1351, 1408, 1409, 1469, 1474, 1488, 1497, 1532, 1575, 1638, 1655, 1738, 1762, 1784, 3062, 3104, 3137, 3177, 3192, 3197, 3206, 3218, 3235, 3622
Zero-point energy: 564 kJ/mol
Entropy at 298.15 K (vibrations below 60 cm^-1 counted as 60): 578.8 J/(mol K)
Rotational constants (GHz): 0.669, 0.142, 0.127

CC(=O)N(C[C@H](CNc1nnno1)[Si](C)(C)C)C(F)(F)F, C10H18F3N5O2Si

Harmonic vibrations (cm^-1): 24, 32, 38, 51, 57, 64, 91, 98, 108, 135, 143, 147, 160, 167, 170, 175, 192, 194, 216, 228, 239, 279, 286, 300, 348, 370, 409, 433, 444, 459, 510, 560, 592, 600, 615, 621, 629, 647, 664, 667, 683, 699, 704, 713, 745, 766, 774, 779, 794, 864, 865, 873, 892, 926, 984, 1005, 1013, 1033, 1050, 1068, 1098, 1112, 1139, 1166, 1187, 1196, 1235, 1243, 1286, 1291, 1293, 1299, 1340, 1360, 1365, 1400, 1409, 1418, 1431, 1448, 1455, 1458, 1466, 1470, 1473, 1481, 1484, 1498, 1501, 1505, 1537, 1680, 1739, 3009, 3025, 3025, 3029, 3040, 3074, 3091, 3103, 3105, 3108, 3108, 3120, 3122, 3126, 3144, 3156, 3184, 3572
Zero-point energy: 784 kJ/mol
Entropy at 298.15 K (vibrations below 60 cm^-1 counted as 60): 678.1 J/(mol K)
Rotational constants (GHz): 0.428, 0.184, 0.144

CC(=O)N(C[C@]1(N)CCC[C@@H]2CNS[C@@H]21)c1c[nH]nn1, C12H20N6OS

Harmonic vibrations (cm^-1): 22, 37, 57, 73, 93, 103, 110, 127, 144, 166, 211, 238, 251, 268, 270, 298, 338, 344, 368, 395, 421, 438, 453, 468, 488, 529, 568, 590, 593, 641, 661, 690, 700, 713, 724, 749, 796, 808, 834, 877, 886, 897, 921, 931, 948, 971, 981, 989, 999, 1008, 1042, 1055, 1059, 1063, 1071, 1085, 1110, 1126, 1126, 1133, 1157, 1163, 1206, 1210, 1232, 1257, 1271, 1281, 1290, 1316, 1323, 1342, 1352, 1354, 1362, 1365, 1392, 1397, 1400, 1409, 1416, 1424, 1432, 1476, 1481, 1483, 1489, 1490, 1490, 1498, 1506, 1618, 1668, 1736, 3014, 3024, 3036, 3046, 3047, 3048, 3060, 3063, 3078, 3080, 3099, 3103, 3111, 3135, 3175, 3292, 3476, 3492, 3555, 3664
Zero-point energy: 885 kJ/mol
Entropy at 298.15 K (vibrations below 60 cm^-1 counted as 60): 581.7 J/(mol K)
Rotational constants (GHz): 0.554, 0.205, 0.188

CC(=O)N(C[C@H]1C[C@]2(NO)CCN[C@H]2S1)c1nc(O)ccc1N, C14H21N5O3S

Harmonic vibrations (cm^-1): 24, 38, 54, 66, 79, 108, 111, 117, 135, 154, 160, 171, 191, 222, 247, 260, 299, 302, 312, 315, 344, 351, 368, 382, 394, 422, 435, 451, 467, 487, 501, 505, 546, 554, 570, 610, 617, 645, 650, 689, 714, 725, 741, 777, 786, 791, 816, 844, 855, 884, 893, 920, 926, 964, 969, 972, 984, 995, 1004, 1030, 1043, 1066, 1071, 1075, 1082, 1118, 1138, 1146, 1150, 1177, 1200, 1200, 1212, 1231, 1246, 1259, 1284, 1296, 1301, 1313, 1322, 1331, 1339, 1343, 1350, 1362, 1374, 1376, 1394, 1420, 1424, 1472, 1483, 1484, 1487, 1493, 1495, 1497, 1512, 1513, 1526, 1644, 1649, 1673, 1730, 3026, 3051, 3056, 3062, 3063, 3073, 3077, 3112, 3119, 3126, 3136, 3144, 3172, 3182, 3225, 3423, 3504, 3530, 3637, 3801, 3838
Zero-point energy: 955 kJ/mol
Entropy at 298.15 K (vibrations below 60 cm^-1 counted as 60): 635.0 J/(mol K)
Rotational constants (GHz): 0.522, 0.140, 0.137